Calculated vibrations of C=C[C@@H]1C[C@@H](C(N)=O)N[C@@H]2[C@@H]1[C@H](NC(C)=O)[C@@H](OC)C[C@@H]2O, C15H25N3O4 (isolated molecules, harmonic):

Frequencies (harmonic, cm-1): 19, 31, 43, 44, 52, 66, 70, 97, 107, 127, 136, 151, 155, 176, 220, 226, 245, 250, 274, 286, 295, 320, 350, 354, 367, 385, 424, 436, 448, 451, 482, 509, 521, 530, 544, 575, 620, 626, 627, 653, 691, 709, 715, 766, 817, 858, 891, 913, 932, 938, 948, 957, 979, 1002, 1006, 1021, 1030, 1052, 1054, 1060, 1084, 1096, 1104, 1115, 1118, 1126, 1152, 1159, 1168, 1172, 1180, 1199, 1212, 1222, 1237, 1240, 1257, 1262, 1273, 1289, 1313, 1325, 1338, 1351, 1354, 1360, 1362, 1370, 1380, 1393, 1402, 1403, 1409, 1416, 1417, 1429, 1462, 1477, 1480, 1485, 1488, 1497, 1502, 1502, 1514, 1552, 1596, 1687, 1749, 1764, 2981, 2995, 3007, 3015, 3025, 3028, 3041, 3050, 3052, 3054, 3055, 3091, 3109, 3118, 3129, 3137, 3147, 3155, 3158, 3234, 3451, 3588, 3631, 3733, 3857
Zero-point energy: 11.029 eV
Entropy at 298.15 K (vibrations below 60 cm^-1 counted as 60): 665.4 J/(mol K)
Rotational constants (GHz): 0.443, 0.194, 0.149